# Computed reaction enthalpies from bond strengths (gas phase, 298.15 K, bond dissociation enthalpies in kJ/mol, ±3 kJ/mol)

O=C(O)CNS(=O)(=O)c1cccc([N+](=O)[O-])c1 + C (methane) → CC(=O)O (acetic acid) + CNS(=O)(=O)c1cccc([N+](=O)[O-])c1; broken C-C in O=C(O)CNS(=O)(=O)c1cccc([N+](=O)[O-])c1 360.5, C-H in C (methane) 438.0; formed C-C in CC(=O)O (acetic acid) 392.3, C-H in CNS(=O)(=O)c1cccc([N+](=O)[O-])c1 398.8; ΔH 798.5 - 791.1 = 7.4 kJ/mol